Computed electron affinities of radicals (isolated molecules, 298.15 K, from a machine-learned potential, ±0.5 kcal/mol)

| radical | anion | electron affinity (kcal/mol) |
| --- | --- | --- |
| COCO[CH]C=O | COCO[CH-]C=O | 38.4 |
| COCOC[CH]C(=O)O | COCOC[CH-]C(=O)O | 45.2 |
| [CH2]C(=O)CCOCOC | [CH2-]C(=O)CCOCOC | 46.7 |
| COCOC[CH]C(C)=O | COCOC[CH-]C(C)=O | 47.2 |
| COCOCCC([O])=O | COCOCCC(=O)[O-] | 81.3 |